Bonds broken and formed, calculated (gas phase, 298.15 K, bond dissociation enthalpies in kcal/mol, from a machine-learned potential, ±0.5 kcal/mol):

Cc1cccc(F)c1 + ammonia (N) → methylamine (CN) + fluorobenzene (Fc1ccccc1); broken C-C in Cc1cccc(F)c1 103.6, N-H in ammonia (N) 107.2; formed C-N in methylamine (CN) 84.2, C-H in fluorobenzene (Fc1ccccc1) 112.9; ΔH 210.8 - 197.1 = 13.7 kcal/mol

COC1CC1CC(C)=O + hydrogen peroxide (OO) → CC(=O)CO + COC1CC1O; broken C-C in COC1CC1CC(C)=O 93.5, O-O in hydrogen peroxide (OO) 50.1; formed C-O in CC(=O)CO 90.4, C-O in COC1CC1O 102.5; ΔH 143.6 - 192.9 = -49.3 kcal/mol